Relaxed molecules, calculated positions (pm). Atoms in no particular order

21
C8H10O2S
O 168.0 53.9 -119.2
H 139.1 60.4 -211.0
C -93.6 -44.1 -219.3
O -42.6 29.7 -301.3
C 88.9 60.9 102.9
H -175.3 -240.8 -231.9
C -47.9 -46.3 -75.2
H -45.3 203.1 193.4
C 32.5 129.3 206.9
H -226.5 -130.7 -362.4
C 50.4 65.5 -41.5
H 1.7 161.8 -60.2
H 244.6 -45.4 399.5
C 184.8 -1.8 321.4
C 87.5 93.3 333.0
H -293.6 -115.8 -198.0
S 210.4 -47.3 158.3
H -135.4 -40.9 -10.0
C -204.5 -138.6 -256.4
H -0.8 -143.1 -55.7
H 57.4 136.7 427.1

Bonds of each atom but hydrogen, with their lengths:
O1: H2 96.5, C11 141.4
C3: O4 121.5, C7 151.2, C19 150.4
O4: C3 121.5
C5: C9 136.7, C11 149.5, S17 171.9
C7: C3 151.2, C11 152.6, H18 109.3, H20 109.4
C9: C5 136.7, H8 108.1, C15 142.2
C11: O1 141.4, C5 149.5, C7 152.6, H12 109.5
C14: H13 107.6, C15 136.5, S17 171.3
C15: C9 142.2, C14 136.5, H21 107.9
S17: C5 171.9, C14 171.3
C19: C3 150.4, H6 109.1, H10 108.5, H16 108.9

Double bond: C3=O4
Aromatic bonds: C5:C9, C5:S17, C9:C15, C14:C15, C14:S17

SMILES: CC(=O)C[C@H](O)c1cccs1

Atoms in the order of the SMILES: C19, C3, O4, C7, C11, O1, C5, C9, C15, C14, S17

---

31
C10H18O2S
C 132.9 -63.0 275.5
C -242.2 235.1 -122.6
H -56.9 8.8 213.4
C -20.8 75.4 -60.1
H 103.5 10.9 -311.8
C 196.4 -33.0 -16.5
H 23.2 162.1 -110.6
H 290.0 -120.0 -181.4
H -124.5 -179.9 78.4
H -123.1 -1.4 -235.2
H 41.3 -243.4 73.0
O -135.2 234.6 112.9
C 78.8 33.3 49.9
H -85.8 -122.0 -113.9
H 212.9 -129.4 242.5
H 285.6 -44.3 43.9
O -261.8 33.6 39.6
C 198.9 -76.1 -142.8
C -47.4 -33.5 -163.7
S -171.5 141.3 9.8
H 176.6 33.6 300.7
H -174.2 314.8 -150.7
H -265.2 170.1 -206.4
C 24.1 -49.3 169.1
H -50.0 -243.7 223.8
C -30.5 -187.0 132.7
H -333.9 276.6 -81.4
H 71.3 -159.5 -292.0
H 114.7 126.4 94.7
C 82.4 -66.0 -236.8
H 90.6 -105.5 366.4

Bonds of each atom but hydrogen, with their lengths:
C1: H15 109.1, H21 109.0, C24 152.8, H31 108.9
C2: S20 177.0, H22 108.5, H23 108.5, H27 108.8
C4: H7 109.6, C13 154.2, C19 152.6, S20 178.7
C6: C13 150.4, H16 108.3, C18 133.5
O12: S20 143.7
C13: C4 154.2, C6 150.4, C24 155.0, H29 109.4
O17: S20 143.7
C18: C6 133.5, H8 108.2, C30 150.0
C19: C4 152.6, H10 109.0, H14 108.6, C30 152.5
S20: C2 177.0, C4 178.7, O12 143.7, O17 143.7
C24: C1 152.8, H3 109.1, C13 155.0, C26 152.5
C26: H9 108.8, H11 109.1, C24 152.5, H25 109.1
C30: H5 109.5, C18 150.0, C19 152.5, H28 109.1

Double bonds: C6=C18, O12=S20, O17=S20

SMILES: CC(C)[C@H]1C=CCC[C@H]1S(C)(=O)=O

Atoms in the order of the SMILES: C26, C24, C1, C13, C6, C18, C30, C19, C4, S20, C2, O17, O12

---

17
C5H5F4NO2
C -164.8 82.1 159.7
C 148.5 122.7 -30.2
C 60.8 -68.8 -17.9
F -249.6 149.5 81.6
H -68.5 105.0 -72.9
F -188.1 114.1 285.0
H 275.7 -44.8 -83.5
F -192.7 -48.0 142.6
C -5.1 -151.6 -124.5
H -102.9 -186.6 -91.7
C 4.9 74.4 1.6
O -36.3 110.0 131.8
O 204.1 228.6 -31.3
H -14.7 -95.0 -217.3
F 74.2 -262.2 -150.6
H 68.0 -123.6 76.0
N 186.6 -5.6 -58.1

Bonds of each atom but hydrogen, with their lengths:
C1: F4 133.5, F6 131.4, F8 134.2, O12 134.4
C2: C11 154.8, O13 119.6, N17 136.7
C3: C9 150.2, C11 155.0, H16 109.0, N17 146.4
F4: C1 133.5
F6: C1 131.4
F8: C1 134.2
C9: C3 150.2, H10 108.9, H14 109.1, F15 138.6
C11: C2 154.8, C3 155.0, H5 109.0, O12 141.1
O12: C1 134.4, C11 141.1
O13: C2 119.6
F15: C9 138.6
N17: C2 136.7, C3 146.4, H7 100.6

Double bond: C2=O13

SMILES: O=C1N[C@H](CF)[C@H]1OC(F)(F)F

Atoms in the order of the SMILES: O13, C2, N17, C3, C9, F15, C11, O12, C1, F6, F8, F4

---

27
C12H9F3O3
H -103.9 -294.9 -62.6
H 337.9 212.6 -167.3
C 236.5 243.0 -143.0
C -43.5 34.4 -7.6
H 211.2 -27.5 80.7
H 231.8 350.6 -126.8
O 331.0 -13.0 -79.8
C -175.3 -60.6 171.5
C 179.4 165.5 -25.0
O -48.4 123.2 -293.4
H -20.7 244.0 -33.7
F -180.5 -333.9 288.6
H 8.4 -101.6 -165.8
H -114.5 144.3 162.7
C -41.6 -89.7 -70.7
C -105.4 -199.0 -13.1
F -240.4 -409.3 96.1
C 36.2 157.5 -216.5
C 30.7 152.4 -64.0
C -240.2 -300.6 173.3
F -367.7 -272.3 203.0
C -111.3 47.9 113.6
C -171.8 -184.2 107.8
C 245.7 30.4 -6.5
H -228.1 -49.3 265.1
H 190.1 219.8 69.1
O 153.9 210.4 -255.8

Bonds of each atom but hydrogen, with their lengths:
C3: H2 108.6, H6 108.9, C9 152.3, O27 143.6
C4: C15 139.2, C19 150.4, C22 139.5
O7: C24 120.6
C8: C22 138.6, C23 139.1, H25 108.1
C9: C3 152.3, C19 154.3, C24 151.6, H26 109.2
O10: C18 119.4
F12: C20 134.0
C15: C4 139.2, H13 108.1, C16 139.0
C16: H1 107.9, C15 139.0, C23 138.7
F17: C20 133.3
C18: O10 119.4, C19 152.7, O27 134.9
C19: C4 150.4, C9 154.3, H11 109.3, C18 152.7
C20: F12 134.0, F17 133.3, F21 133.9, C23 150.1
F21: C20 133.9
C22: C4 139.5, C8 138.6, H14 108.2
C23: C8 139.1, C16 138.7, C20 150.1
C24: H5 110.2, O7 120.6, C9 151.6
O27: C3 143.6, C18 134.9

Double bonds: O7=C24, O10=C18
Aromatic bonds: C4:C15, C4:C22, C8:C22, C8:C23, C15:C16, C16:C23

SMILES: O=C[C@H]1COC(=O)[C@H]1c1ccc(C(F)(F)F)cc1

Atoms in the order of the SMILES: O7, C24, C9, C3, O27, C18, O10, C19, C4, C22, C8, C23, C20, F17, F12, F21, C16, C15

---

23
C9H14
C 43.5 -146.2 -61.2
C -98.6 -140.6 -18.2
H -90.8 293.1 95.5
C 74.8 -145.0 -208.9
H -69.3 170.1 314.1
H -162.3 -221.8 -51.5
H 107.9 -209.9 -1.6
C 110.9 -27.1 -123.3
H -250.0 209.9 65.2
H 301.8 59.7 -172.4
H -259.7 -51.6 79.4
H 23.5 72.2 105.5
C -139.7 132.7 241.3
C 255.3 1.5 -92.7
H 311.2 -91.6 -82.3
H -8.8 -134.8 -276.6
H 155.4 -207.9 -244.2
H 47.6 59.8 -135.5
C -153.5 -44.7 57.2
C -152.5 206.0 111.5
H 266.0 57.4 0.4
H -228.6 87.6 282.8
C -84.0 71.3 115.3

Bonds of each atom but hydrogen, with their lengths:
C1: C2 148.6, C4 151.0, H7 108.4, C8 150.3
C2: C1 148.6, H6 108.4, C19 133.8
C4: C1 151.0, C8 150.1, H16 108.1, H17 108.2
C8: C1 150.3, C4 150.1, C14 150.4, H18 108.2
C13: H5 108.0, C20 149.6, H22 108.0, C23 150.8
C14: C8 150.4, H10 109.1, H15 109.1, H21 109.1
C19: C2 133.8, H11 108.7, C23 147.2
C20: H3 107.9, H9 108.0, C13 149.6, C23 151.2
C23: H12 107.9, C13 150.8, C19 147.2, C20 151.2

Double bond: C2=C19

SMILES: C[C@H]1C[C@@H]1/C=C\C1CC1

Atoms in the order of the SMILES: C14, C8, C4, C1, C2, C19, C23, C20, C13

---

26
C9H14O3
H 265.9 -115.2 103.3
H 421.8 -298.6 -171.9
C 375.7 -247.2 -88.7
H 322.5 -138.1 -321.1
H -157.3 109.4 230.9
C 32.2 4.2 86.2
H 167.5 -76.2 -262.7
H 311.5 22.9 -248.4
O 99.2 -63.7 -8.5
H 277.6 37.1 14.4
H -146.7 -52.3 -28.4
H -360.5 275.9 165.7
C -198.8 58.7 144.4
O -339.3 246.1 -38.5
H -498.6 209.8 78.0
H -377.2 -4.2 45.5
C 242.3 -66.0 9.2
H -243.6 237.1 -35.9
O 85.5 59.7 179.0
C 301.2 -138.3 -107.8
C -390.3 205.8 87.1
C -346.5 64.4 124.4
C 274.5 -79.6 -243.0
H 392.4 -287.2 10.3
H -397.4 35.6 216.7
C -113.4 0.4 59.9

Bonds of each atom but hydrogen, with their lengths:
C3: H2 108.1, C20 133.3, H24 108.1
C6: O9 134.4, O19 120.6, C26 148.0
O9: C6 134.4, C17 144.2
C13: H5 108.5, C22 149.2, C26 133.5
O14: H18 96.2, C21 141.4
C17: H1 108.8, O9 144.2, H10 109.1, C20 149.6
O19: C6 120.6
C20: C3 133.3, C17 149.6, C23 149.8
C21: H12 109.5, O14 141.4, H15 108.8, C22 152.7
C22: C13 149.2, H16 109.0, C21 152.7, H25 109.3
C23: H4 108.7, H7 108.9, H8 109.1, C20 149.8
C26: C6 148.0, H11 108.1, C13 133.5

Double bonds: C3=C20, C6=O19, C13=C26

SMILES: C=C(C)COC(=O)/C=C/CCO

Atoms in the order of the SMILES: C3, C20, C23, C17, O9, C6, O19, C26, C13, C22, C21, O14

---

21
C4H11NO3S2
H -88.0 11.9 25.2
C 68.5 -45.0 -113.6
O 105.1 212.3 40.2
O 241.9 28.2 136.0
N 7.9 -152.2 107.1
H -64.4 154.6 252.1
S -55.9 -115.7 -225.5
C -148.3 35.3 -254.0
H 100.0 -194.3 110.5
H 96.7 176.9 326.0
C 33.1 109.7 268.8
H -180.6 78.3 -159.3
O -143.4 -203.1 -142.7
H 153.3 -113.3 -112.9
H -55.6 -217.0 62.0
S 113.8 89.2 113.5
H 100.2 50.6 -155.5
H -235.0 7.0 -313.0
H -86.2 105.4 -309.4
C 12.0 -31.6 27.9
H 24.7 12.7 316.7

Bonds of each atom but hydrogen, with their lengths:
C2: S7 181.6, H14 108.9, H17 109.1, C20 153.0
O3: S16 143.5
O4: S16 143.7
N5: H9 101.3, H15 101.3, C20 144.3
S7: C2 181.6, C8 179.3, O13 148.8
C8: S7 179.3, H12 108.9, H18 108.6, H19 108.8
C11: H6 108.6, H10 108.8, S16 176.2, H21 108.5
O13: S7 148.8
S16: O3 143.5, O4 143.7, C11 176.2, C20 179.7
C20: H1 109.1, C2 153.0, N5 144.3, S16 179.7

Double bonds: O3=S16, O4=S16, S7=O13

SMILES: C[S@](=O)C[C@@H](N)S(C)(=O)=O

Atoms in the order of the SMILES: C8, S7, O13, C2, C20, N5, S16, C11, O4, O3

---

29
C10H17FO
H -95.4 336.8 21.8
O -179.8 -178.4 6.1
F -27.2 -217.6 167.3
H 11.3 323.4 161.9
H 190.3 143.8 168.9
H 23.0 -187.2 -23.1
H 70.4 17.5 142.2
H -134.5 -2.8 105.4
C -41.2 266.5 84.9
H 101.9 -389.0 -122.6
H 234.6 230.9 -118.3
H 109.9 356.0 -123.6
H -141.7 -18.9 -202.7
C -57.8 -236.0 32.1
C -177.5 -35.1 11.0
H 14.6 -549.4 -94.7
C -9.0 112.6 -111.9
C -65.8 -381.7 4.0
H -282.4 -6.1 9.5
C 160.0 283.9 -58.9
C 59.5 186.0 2.1
H 26.5 139.6 -210.9
H 212.0 339.0 19.5
H 208.5 31.6 33.9
H -147.1 -434.3 52.3
C 21.4 -443.5 -75.0
C -106.6 21.3 -108.2
H -114.0 202.6 134.5
C 136.0 88.5 92.1

Bonds of each atom but hydrogen, with their lengths:
O2: C14 137.4, C15 143.4
F3: C14 139.8
C9: H1 108.9, H4 109.2, C21 153.2, H28 108.8
C14: O2 137.4, F3 139.8, H6 109.3, C18 148.6
C15: O2 143.4, H8 108.6, H19 108.8, C27 149.7
C17: C21 151.9, H22 108.6, C27 133.7
C18: C14 148.6, H25 108.2, C26 132.9
C20: H11 109.1, H12 109.1, C21 153.0, H23 109.0
C21: C9 153.2, C17 151.9, C20 153.0, C29 153.2
C26: H10 108.2, H16 107.9, C18 132.9
C27: H13 108.5, C15 149.7, C17 133.7
C29: H5 109.1, H7 108.9, C21 153.2, H24 109.0

Double bonds: C17=C27, C18=C26

SMILES: C=C[C@H](F)OC/C=C\C(C)(C)C

Atoms in the order of the SMILES: C26, C18, C14, F3, O2, C15, C27, C17, C21, C20, C9, C29